## Isomers (computed, isolated molecules, 298.15 K)

### C6H15N2P (±0.008 eV)

{"isomer": "CN(C)[C@H]1C[N@]1P(C)C", "enthalpy_above_the_lowest_of_these_ev": 0.000}
{"isomer": "CN(C)[C@H]1C[N@@]1P(C)C", "enthalpy_above_the_lowest_of_these_ev": 0.000}

### C12H13N3 (±0.03 eV)

{"isomer": "NCc1ccc2cnc3c(c2c1)NCC3", "enthalpy_above_the_lowest_of_these_ev": 0.000}
{"isomer": "c1cncc(CCCc2ccncn2)c1", "enthalpy_above_the_lowest_of_these_ev": 0.219}
{"isomer": "c1cc2c(CC3CCC3)cncc2nn1", "enthalpy_above_the_lowest_of_these_ev": 1.941}

### C9H13F (±0.02 eV)

{"isomer": "C=C(C)[C@H]1C=CCC[C@@H]1F", "enthalpy_above_the_lowest_of_these_ev": 0.000}
{"isomer": "FC1=CCC[C@H]1C1CCC1", "enthalpy_above_the_lowest_of_these_ev": 0.542}
{"isomer": "CC(C)/C=C/C=C/C=C\\F", "enthalpy_above_the_lowest_of_these_ev": 0.609}
{"isomer": "C#C[C@H]1CCCCC[C@@H]1F", "enthalpy_above_the_lowest_of_these_ev": 0.912}
{"isomer": "C#CC[C@H]1CC[C@@H](CF)C1", "enthalpy_above_the_lowest_of_these_ev": 0.953}
{"isomer": "F/C(=C\\C1CCC1)C1CC1", "enthalpy_above_the_lowest_of_these_ev": 1.424}
{"isomer": "FCCC=C=CC1CCC1", "enthalpy_above_the_lowest_of_these_ev": 1.759}
{"isomer": "FCC=C=CCC1CCC1", "enthalpy_above_the_lowest_of_these_ev": 1.805}

### C5H8N2S (±0.008 eV)

{"isomer": "CSC/N=C/CC#N", "enthalpy_above_the_lowest_of_these_ev": 0.000}
{"isomer": "CSC/N=C\\CC#N", "enthalpy_above_the_lowest_of_these_ev": 0.165}

### C13H15ClO2 (±0.011 eV)

{"isomer": "C=C[C@H](O/C=C/COC)c1ccc(Cl)cc1", "enthalpy_above_the_lowest_of_these_ev": 0.000}
{"isomer": "C=C[C@H](O/C=C\\COC)c1ccc(Cl)cc1", "enthalpy_above_the_lowest_of_these_ev": 0.054}

### C15H19N3OS2 (±0.013 eV)

{"isomer": "C#Cc1cnoc1N[C@H]1CC[C@]23NCSC[C@@H]2CSC[C@H]13", "enthalpy_above_the_lowest_of_these_ev": 0.000}
{"isomer": "C#Cc1cnoc1N[C@H]1CC[C@]23NCSC[C@H]2CSC[C@@H]13", "enthalpy_above_the_lowest_of_these_ev": 0.002}
{"isomer": "C#Cc1cnoc1N[C@H]1CC[C@]23NCSC[C@H]2CSC[C@H]13", "enthalpy_above_the_lowest_of_these_ev": 0.165}
{"isomer": "C#Cc1cnoc1N[C@H]1CC[C@]23NCSC[C@@H]2CSC[C@@H]13", "enthalpy_above_the_lowest_of_these_ev": 0.518}